# Reaction enthalpies from bond strengths (calculated, isolated molecules, 298.15 K, bond dissociation enthalpies in kJ/mol, machine-learned potential, ±2 kJ/mol)

CC(=O)OCC=CCCc1ccccc1 + hydrogen peroxide (OO) → CC(=O)OCC=CCO + benzyl alcohol (OCc1ccccc1)
Broken: C-C in CC(=O)OCC=CCCc1ccccc1 271.9, O-O in hydrogen peroxide (OO) 209.5
Formed: C-O in CC(=O)OCC=CCO 336.0, C-O in benzyl alcohol (OCc1ccccc1) 340.2
ΔH = 481.4 - 676.2 = -194.8 kJ/mol

C#CC=CN(C)C + ammonia (N) → C#CC=CN(C)CN + hydrogen ([H][H])
Broken: C-H in C#CC=CN(C)C 379.2, N-H in ammonia (N) 448.6
Formed: C-N in C#CC=CN(C)CN 333.9, H-H in hydrogen ([H][H]) 435.4
ΔH = 827.8 - 769.3 = 58.5 kJ/mol

O=C(OC(F)(F)F)C1CC1 + hydrogen sulfide (S) → O=C(S)C1CC1 + OC(F)(F)F
Broken: C-O in O=C(OC(F)(F)F)C1CC1 435.2, S-H in hydrogen sulfide (S) 380.5
Formed: C-S in O=C(S)C1CC1 314.3, O-H in OC(F)(F)F 500.1
ΔH = 815.7 - 814.4 = 1.3 kJ/mol

CSc1ccc(OC(C)=O)nn1 + hydrogen bromide (Br) → CC(=O)OBr + CSc1cccnn1
Broken: O-C in CSc1ccc(OC(C)=O)nn1 412.2, Br-H in hydrogen bromide (Br) 364.7
Formed: O-Br in CC(=O)OBr 177.8, C-H in CSc1cccnn1 456.2
ΔH = 776.9 - 634.0 = 142.9 kJ/mol